Enthalpies of isomers, computed (gas phase, 298.15 K)

**C19H28N4O (±0.3 kcal/mol)**

isomer                                                   relative enthalpy (kcal/mol)
CC(C)C[C@@H](C)[C@H]1CNCC[C@@H]1C(=O)Nc1ccc2[nH]ccc2n1   0.0
CC(C)C[C@@H](C)[C@H]1CNCC[C@H]1C(=O)Nc1ccc2[nH]ccc2n1    2.9
CC(C)C[C@@H](C)[C@@H]1CNCC[C@@H]1C(=O)Nc1ccc2[nH]ccc2n1  3.8

**C10H10O (±0.2 kcal/mol)**

isomer               relative enthalpy (kcal/mol)
C=C(/C=C\O)c1ccccc1  0.0
C=C(/C=C/O)c1ccccc1  1.0

**C7H13NO2 (±0.2 kcal/mol)**

isomer              relative enthalpy (kcal/mol)
CC/C=C(\O)CNC(C)=O  0.0
CC/C=C(/O)CNC(C)=O  2.4

**C14H26N2O5S (±0.3 kcal/mol)**

isomer                                                  relative enthalpy (kcal/mol)
CN(CCCO)[C@@H]1CC[C@@H](C(=O)N[C@@H]2C[C@H](O)CO2)OSC1  0.0
CN(CCCO)[C@@H]1CC[C@@H](C(=O)N[C@H]2C[C@H](O)CO2)OSC1   2.3
CN(CCCO)[C@@H]1CC[C@@H](C(=O)N[C@H]2C[C@@H](O)CO2)OSC1  3.2
CN(CCCO)[C@@H]1CC[C@H](C(=O)N[C@@H]2C[C@H](O)CO2)OSC1   5.0

**C17H30N2O2SSi (±1 kcal/mol)**

isomer                                                            relative enthalpy (kcal/mol)
C[C@@H]1[C@@H](COc2nnco2)CC[C@@H]2S[C@H]([Si](C)(C)C)CCC[C@@H]12  0.0
C[Si](C)(C)N1CCCCC[C@@H]1O[C@@H](CN[C@@H]1CS1)c1ccoc1             8.8

**C4H11NOSi (±0.3 kcal/mol)**

isomer           relative enthalpy (kcal/mol)
C=CCCO[SiH2]N    0.0
NC(=O)CCC[SiH3]  18.1

**C17H18N2OS2 (±0.3 kcal/mol)**

isomer                                            relative enthalpy (kcal/mol)
O=C(Nc1ccc2cccnc2c1)[C@@H]1SC[C@@H]2SCCC[C@H]21   0.0
O=C(Nc1ccc2cccnc2c1)[C@@H]1SC[C@H]2SCCC[C@@H]21   0.8
O=C(Nc1ccc2cccnc2c1)[C@@H]1SC[C@H]2SCCC[C@H]21    1.0
O=C(Nc1ccc2cccnc2c1)[C@@H]1SC[C@@H]2SCCC[C@@H]21  1.5

**C11H12F3NO (±0.7 kcal/mol)**

isomer                            relative enthalpy (kcal/mol)
CC(=O)N(C)Cc1ccc(C(F)(F)F)cc1     0.0
CN(C)C(=O)Cc1ccc(C(F)(F)F)cc1     2.4
NCC[C@@H](C=O)c1ccc(C(F)(F)F)cc1  13.4
OCC/C=N/Cc1ccc(C(F)(F)F)cc1       20.7
CN(C)c1cccc(/C=C\OC(F)(F)F)c1     30.1
CO/C(CC(F)F)=N/Cc1ccc(F)cc1       30.5